Acidities (calculated, gas phase, 298.15 K, ±2 kJ/mol)

CC(CCC#N)C(=O)O:

| ion formed | atom | deprotonation enthalpy (kJ/mol) |
| --- | --- | --- |
| CC(CCC#N)C(=O)[O-] | O | 1402.6 |
| C[C-](CCC#N)C(=O)O | C | 1499.6 |
| CC(C[CH-]C#N)C(=O)O | C | 1516.3 |

NCOC(=O)C(N)C=O:

| ion formed | atom | deprotonation enthalpy (kJ/mol) |
| --- | --- | --- |
| NCOC(=O)[C-](N)C=O | C | 1413.4 |
| [NH-]C(C=O)C(=O)OCN | N | 1569.0 |

CCCOC(=O)CCC:

| ion formed | atom | deprotonation enthalpy (kJ/mol) |
| --- | --- | --- |
| CC[CH-]C(=O)OCCC | C | 1552.4 |

O=C(O)C1COC(F)C1:

| ion formed | atom | deprotonation enthalpy (kJ/mol) |
| --- | --- | --- |
| O=C([O-])C1COC(F)C1 | O | 1406.9 |
| O=C(O)[C-]1COC(F)C1 | C | 1506.0 |

CCCOC(=O)CSC:

| ion formed | atom | deprotonation enthalpy (kJ/mol) |
| --- | --- | --- |
| CCCOC(=O)[CH-]SC | C | 1504.9 |